Electron affinities of radicals, computed (isolated molecules, 298.15 K, from a machine-learned potential, ±1.7 kJ/mol):

radical	anion	electron affinity (kJ/mol)
C=C([O])CCl	C=C([O-])CCl	214